Computed positions (Å), a relaxed molecule. Atoms in no particular order

atom  x (Å)   y (Å)   z (Å)
C1    0.040   2.081   -2.789
C2    -0.718  2.867   -0.240
H3    0.335   1.764   -3.779
S4    0.774   -4.598  1.677
C5    0.735   -1.986  2.533
C6    -0.790  -2.585  0.656
H7    -1.524  -3.255  0.229
C8    -0.502  3.343   -2.596
C9    0.524   -0.471  0.569
H10   -0.995  -1.171  -0.875
H11   -0.631  4.016   -3.430
H12   1.638   -4.101  0.785
H13   0.625   0.223   -1.908
H14   1.669   -0.108  2.406
C15   0.210   1.201   -1.721
H16   -0.910  -3.326  2.642
C17   -0.167  1.599   -0.440
C18   -0.882  3.729   -1.312
H19   1.381   -0.409  -0.112
H20   1.152   -2.212  3.505
O21   -0.041  0.841   0.687
H22   -1.006  3.151   0.761
H23   -1.307  4.709   -1.144
C24   -0.489  -1.441  0.042
C25   -0.143  -3.027  1.924
C26   1.027   -0.836  1.927

SMILES: S[C@H]1C=C[C@H](Oc2ccccc2)C=C1